**Conformers (calculated, isolated molecules, atoms numbered as in the SMILES, hydrogens last, ±0.004 eV)**

C#CC[C@@H]1CC[C@H](C=O)CC1:

conformer: shape, energy above the lowest (eV)
1: C2-C3-C4-C5 -175°; C6-C7-C8-O9 8°; C3 on C4 equatorial; C8 on C7 axial, 0.000
2: C2-C3-C4-C5 -174°; C6-C7-C8-O9 -133°; C3 on C4 equatorial; C8 on C7 axial, 0.011
3: C2-C3-C4-C5 61°; C6-C7-C8-O9 -136°; C3 on C4 equatorial; C8 on C7 axial, 0.020
4: C2-C3-C4-C5 62°; C6-C7-C8-O9 119°; C3 on C4 equatorial; C8 on C7 axial, 0.110
5: C2-C3-C4-C5 -62°; C6-C7-C8-O9 125°; C3 on C4 equatorial; C8 on C7 axial, 0.115

C#CC[C@@H]1CC[C@@H](C=O)CC1:

1: C2-C3-C4-C5 -62°; C6-C7-C8-O9 123°; C3 on C4 equatorial; C8 on C7 equatorial, 0.000
2: C2-C3-C4-C5 62°; C6-C7-C8-O9 122°; C3 on C4 equatorial; C8 on C7 equatorial, 0.004
3: C2-C3-C4-C5 -65°; C6-C7-C8-O9 120°, 0.245
4: C2-C3-C4-C5 59°; C6-C7-C8-O9 117°, 0.245
5: C2-C3-C4-C5 -56°; C6-C7-C8-O9 126°, 0.255

CC(=O)Nc1cccc(S(=O)(=O)NCC(N)=O)c1:

1: C1-C2-N4-C5 -178°; C2-N4-C5-C6 -6°; C8-C9-S10-O11 20°; C9-S10-N13-C14 -51°; S10-N13-C14-C15 -69°, 0.000
2: C1-C2-N4-C5 -175°; C2-N4-C5-C6 144°; C8-C9-S10-O11 -9°; C9-S10-N13-C14 82°; S10-N13-C14-C15 -141°, 0.002
3: C1-C2-N4-C5 -177°; C2-N4-C5-C6 2°; C8-C9-S10-O11 30°; C9-S10-N13-C14 -62°; S10-N13-C14-C15 -145°, 0.030
4: C1-C2-N4-C5 180°; C2-N4-C5-C6 -9°; C8-C9-S10-O11 -43°; C9-S10-N13-C14 54°; S10-N13-C14-C15 -99°, 0.033
5: C1-C2-N4-C5 -177°; C2-N4-C5-C6 -4°; C8-C9-S10-O11 -161°; C9-S10-N13-C14 -64°; S10-N13-C14-C15 -147°, 0.042

NC(=O)c1c(N)cccc1OC(=O)N1CCOC1:

1: H19-N1-C2-O3 -170°; N1-C2-C4-C5 -131°; C4-C5-N6-H21 -164°; C9-C10-O11-C12 91°; C10-O11-C12-O13 12°; hydrogen bond N1-H···O13 2.03 Å; hydrogen bond N6-H···O3 2.05 Å, 0.000
2: H19-N1-C2-O3 -5°; N1-C2-C4-C5 -132°; C4-C5-N6-H21 -29°; C9-C10-O11-C12 90°; C10-O11-C12-O13 11°; hydrogen bond N1-H···O13 2.04 Å; hydrogen bond N6-H···O3 2.05 Å, 0.001
3: H19-N1-C2-O3 178°; N1-C2-C4-C5 -152°; C4-C5-N6-H21 -24°; C9-C10-O11-C12 -103°; C10-O11-C12-O13 -1°; hydrogen bond N6-H···O3 1.90 Å, 0.078
4: H19-N1-C2-O3 -176°; N1-C2-C4-C5 -152°; C4-C5-N6-H21 -24°; C9-C10-O11-C12 -105°; C10-O11-C12-O13 -1°; hydrogen bond N6-H···O3 1.90 Å, 0.079
5: H19-N1-C2-O3 -176°; N1-C2-C4-C5 -156°; C4-C5-N6-H21 -22°; C9-C10-O11-C12 -98°; C10-O11-C12-O13 -1°; hydrogen bond N6-H···O3 1.89 Å, 0.083

C[C@]1(/C=N/O)CN(/C=N/O)C[C@H]1NO:

1: C1-C2-C3-N4 -125°; C3-N4-O5-H19 -178°; C6-N7-C8-N9 159°; C8-N9-O10-H23 -179°; C11-C12-N13-O14 -166°, 0.000
2: C1-C2-C3-N4 4°; C3-N4-O5-H19 -180°; C6-N7-C8-N9 156°; C8-N9-O10-H23 -179°; C11-C12-N13-O14 -158°, 0.044
3: C1-C2-C3-N4 102°; C3-N4-O5-H19 -179°; C6-N7-C8-N9 162°; C8-N9-O10-H23 180°; C11-C12-N13-O14 -72°; hydrogen bond N13-H···N4 2.18 Å, 0.051
4: C1-C2-C3-N4 -126°; C3-N4-O5-H19 -178°; C6-N7-C8-N9 -11°; C8-N9-O10-H23 -178°; C11-C12-N13-O14 -166°, 0.053
5: C1-C2-C3-N4 4°; C3-N4-O5-H19 180°; C6-N7-C8-N9 8°; C8-N9-O10-H23 -180°; C11-C12-N13-O14 -63°, 0.081

C[C@]1(/C=N/O)CN(/C=N\O)C[C@@H]1NO:

1: C1-C2-C3-N4 113°; C3-N4-O5-H19 -179°; C6-N7-C8-N9 31°; C8-N9-O10-H23 179°; C11-C12-N13-O14 73°, 0.000
2: C1-C2-C3-N4 9°; C3-N4-O5-H19 180°; C6-N7-C8-N9 179°; C8-N9-O10-H23 -178°; C11-C12-N13-O14 72°, 0.007
3: C1-C2-C3-N4 6°; C3-N4-O5-H19 179°; C6-N7-C8-N9 -179°; C8-N9-O10-H23 178°; C11-C12-N13-O14 75°, 0.007
4: C1-C2-C3-N4 -115°; C3-N4-O5-H19 180°; C6-N7-C8-N9 177°; C8-N9-O10-H23 179°; C11-C12-N13-O14 165°, 0.011
5: C1-C2-C3-N4 -113°; C3-N4-O5-H19 180°; C6-N7-C8-N9 179°; C8-N9-O10-H23 179°; C11-C12-N13-O14 61°, 0.018